# Calculated electron affinities of radicals (gas phase, 298.15 K, ±0.5 kcal/mol)

radical: anion, electron affinity (kcal/mol)
C=C(C)CC(=O)[C]1CC1: C=C(C)CC(=O)[C-]1CC1, 41.6
C=C(C)[CH]C(=O)C1CC1: C=C(C)[CH-]C(=O)C1CC1, 43.8
[S]Cc1ccc(Cl)cc1: [S-]Cc1ccc(Cl)cc1, 55.3
FC1=CC=C(Br)[N]1: Fc1ccc(Br)[n-]1, 59.2
CCC1=Cc2cccc(C(=O)OC)c2[N]1: CCc1cc2cccc(C(=O)OC)c2[n-]1, 62.6